## Loss of hydrogen from the alcohol by substituent, calculated (gas phase, 298.15 K, ±0.02 eV)

substituent  molecule                        product                                   reaction enthalpy (eV)
methyl       CCC(O)C[N+](=O)[O-]             CCC(=O)C[N+](=O)[O-] + [H][H]             0.810
isopropyl    CC(C)CC(O)C[N+](=O)[O-]         CC(C)CC(=O)C[N+](=O)[O-] + [H][H]         0.812
aminomethyl  NCCC(O)C[N+](=O)[O-]            NCCC(=O)C[N+](=O)[O-] + [H][H]            0.875
acetyl       CC(=O)CC(O)C[N+](=O)[O-]        CC(=O)CC(=O)C[N+](=O)[O-] + [H][H]        0.890
mercapto     O=[N+]([O-])CC(O)CS             O=C(CS)C[N+](=O)[O-] + [H][H]             0.920
formyl       O=CCC(O)C[N+](=O)[O-]           O=CCC(=O)C[N+](=O)[O-] + [H][H]           0.921
ethynyl      C#CCC(O)C[N+](=O)[O-]           C#CCC(=O)C[N+](=O)[O-] + [H][H]           0.933
bromo        O=[N+]([O-])CC(O)CBr            O=C(CBr)C[N+](=O)[O-] + [H][H]            0.954
fluoro       O=[N+]([O-])CC(O)CF             O=C(CF)C[N+](=O)[O-] + [H][H]             0.962
chloro       O=[N+]([O-])CC(O)CCl            O=C(CCl)C[N+](=O)[O-] + [H][H]            0.971
cyano        N#CCC(O)C[N+](=O)[O-]           N#CCC(=O)C[N+](=O)[O-] + [H][H]           0.994
nitro        O=[N+]([O-])CC(O)C[N+](=O)[O-]  O=C(C[N+](=O)[O-])C[N+](=O)[O-] + [H][H]  1.024